# Calculated bond lengths and angles of N[C@]1(C(F)F)Cc2c(Br)c[nH]c21 (isolated molecules, atoms numbered as in the SMILES, hydrogens last)

| bond | length (Å) |
| --- | --- |
| N1-C2 | 1.444 |
| C2-C3 | 1.512 |
| C3-F4 | 1.367 |
| C3-F5 | 1.352 |
| C2-C6 | 1.583 |
| C6-C7 | 1.520 |
| C7:C8 | 1.413 |
| C8-Br9 | 1.871 |
| C8:C10 | 1.383 |
| C10:N11 | 1.382 |
| N11:C12 | 1.363 |
| C12-C2 | 1.527 |
| C12:C7 | 1.357 |

| angle | value (degrees) |
| --- | --- |
| N1-C2-C3 | 107.0 |
| N1-C2-C6 | 114.4 |
| N1-C2-C12 | 122.0 |
| C3-C2-C6 | 113.2 |
| C3-C2-C12 | 114.0 |
| C6-C2-C12 | 85.0 |
| C2-C3-F4 | 108.6 |
| C2-C3-F5 | 111.4 |
| F4-C3-F5 | 106.9 |
| C2-C6-C7 | 86.5 |
| C6-C7-C8 | 157.3 |
| C6-C7-C12 | 93.7 |
| C8-C7-C12 | 107.3 |
| C7-C8-Br9 | 129.1 |